Deprotonation enthalpies of CCCC(C#N)[N+](=O)[O-] (computed, isolated molecules, 298.15 K, from a machine-learned potential, ±0.5 kcal/mol)

{"ion_formed": "CCC[C-](C#N)[N+](=O)[O-]", "atom": "C", "deprotonation_enthalpy_kcal_per_mol": 328.4}